## Electron affinities of radicals, calculated (gas phase, 298.15 K, from a machine-learned potential, ±0.5 kcal/mol)

radical                          anion                             electron affinity (kcal/mol)
CC(C)(C)c1nc(C[NH])c[nH]1        CC(C)(C)c1nc(C[NH-])c[nH]1        17.4
C=CC([N]C=CC)C1CCC1              C=CC([N-]C=CC)C1CCC1              28.9
CC(C)(C)c1cccc(C(=O)O[CH]C=O)c1  CC(C)(C)c1cccc(C(=O)O[CH-]C=O)c1  48.1
CC(C)(C)C1=NC(CN)=C[N]1          CC(C)(C)c1nc(CN)c[n-]1            59.8